## Enthalpies of isomers (computed, isolated molecules, 298.15 K)

### C7H9NO (±0.19 kcal/mol)

isomer: relative enthalpy (kcal/mol)
C=C/N=C/C=C/[C@@H]1CO1: 0.0
C=C/N=C/C=C\[C@@H]1CO1: 2.1
C=C/N=C\C=C\[C@@H]1CO1: 4.2
C=C/N=C\C=C/[C@@H]1CO1: 6.4

### C4H9BrOS2 (±0.4 kcal/mol)

OCCCSSCBr: 0.0
CSC[C@@H](Br)[S@](C)=O: 16.9

### C11H15BN2O4 (±0.8 kcal/mol)

CCc1cccc(NC(=O)C/C=N\OB(O)O)c1: 0.0
CC(=O)[C@@H]1C[C@@H](OCc2ccc(B(O)O)nc2)N1: 32.5
CC(=O)CN(C/C=N/O)c1ccccc1B(O)O: 55.0

### C16H13N5OS (±1 kcal/mol)

C=C[C@@]1(C(=O)c2ccc3snnc3n2)CCNc2cnccc21: 0.0
C#Cc1c[nH]c(CCCc2onc(Sc3cnn[nH]3)c2C#C)c1: 95.4

### C13H12N2O3 (±0.8 kcal/mol)

COC(=O)c1ccc2ccc(NC(C)=O)nc2c1: 0.0
CC(=O)N[C@@H]1COC(=O)[C@H]1c1ccc(C#N)cc1: 15.7
COc1ccc([C@@H]2C(=O)NC(=O)[C@H]2CC#N)cc1: 20.0
O=[N+]([O-])c1ccc([C@@H](O)Cc2ccncc2)cc1: 92.4
O=[N+]([O-])c1ccc(C[C@@H](O)c2ccncc2)cc1: 92.4
C/N=C(\Cc1ccco1)c1ccc([N+](=O)[O-])cc1: 115.5

### C12H12FNO3 (±0.3 kcal/mol)

C=C[C@@H](OC/C=C/[N+](=O)[O-])c1ccc(F)cc1: 0.0
C=C[C@@H](OC/C=C\[N+](=O)[O-])c1ccc(F)cc1: 1.3